Calculated conformers (gas phase, atoms numbered as in the SMILES, hydrogens last, from a machine-learned potential, ±0.4 kJ/mol)

C[Si](C)(C)/C=N\C(=O)CC#N:

| conformer | shape | relative energy (kJ/mol) |
| --- | --- | --- |
| 1 | C1-Si2-C5-N6 88°; C5-N6-C7-O8 -70°; N6-C7-C9-C10 -46° | 0.00 |
| 2 | C1-Si2-C5-N6 36°; C5-N6-C7-O8 64°; N6-C7-C9-C10 165° | 5.06 |
| 3 | C1-Si2-C5-N6 156°; C5-N6-C7-O8 64°; N6-C7-C9-C10 168° | 5.07 |

C[Si](C)(C)/C=N\C(=O)CC(F)(F)F:

| conformer | shape | relative energy (kJ/mol) |
| --- | --- | --- |
| 1 | C1-Si2-C5-N6 37°; C5-N6-C7-O8 59°; N6-C7-C9-C10 178°; C7-C9-C10-F11 63° | 0.00 |
| 2 | C1-Si2-C5-N6 155°; C5-N6-C7-O8 51°; N6-C7-C9-C10 90°; C7-C9-C10-F11 -57° | 1.38 |
| 3 | C1-Si2-C5-N6 35°; C5-N6-C7-O8 54°; N6-C7-C9-C10 47°; C7-C9-C10-F11 169° | 2.32 |
| 4 | C1-Si2-C5-N6 37°; C5-N6-C7-O8 48°; N6-C7-C9-C10 134°; C7-C9-C10-F11 -58° | 4.07 |

C[Si](C)(C)/C=N/C(=O)CC1CCC1:

| conformer | shape | relative energy (kJ/mol) |
| --- | --- | --- |
| 1 | C1-Si2-C5-N6 21°; C5-N6-C7-O8 58°; N6-C7-C9-C10 -176°; C7-C9-C10-C11 72° | 0.00 |
| 2 | C1-Si2-C5-N6 -132°; C5-N6-C7-O8 -53°; N6-C7-C9-C10 74°; C7-C9-C10-C11 66° | 0.97 |
| 3 | C1-Si2-C5-N6 -177°; C5-N6-C7-O8 56°; N6-C7-C9-C10 57°; C7-C9-C10-C11 63° | 1.12 |
| 4 | C1-Si2-C5-N6 124°; C5-N6-C7-O8 -51°; N6-C7-C9-C10 91°; C7-C9-C10-C11 -174° | 1.38 |
| 5 | C1-Si2-C5-N6 129°; C5-N6-C7-O8 57°; N6-C7-C9-C10 -173°; C7-C9-C10-C11 173° | 2.67 |

C[Si](C)(C)/C=N\C(=O)CC1CCC1:

| conformer | shape | relative energy (kJ/mol) |
| --- | --- | --- |
| 1 | C1-Si2-C5-N6 35°; C5-N6-C7-O8 57°; N6-C7-C9-C10 177°; C7-C9-C10-C11 -74° | 0.00 |
| 2 | C1-Si2-C5-N6 -86°; C5-N6-C7-O8 64°; N6-C7-C9-C10 179°; C7-C9-C10-C11 71° | 0.58 |
| 3 | C1-Si2-C5-N6 37°; C5-N6-C7-O8 63°; N6-C7-C9-C10 -76°; C7-C9-C10-C11 -62° | 2.91 |
| 4 | C1-Si2-C5-N6 36°; C5-N6-C7-O8 51°; N6-C7-C9-C10 79°; C7-C9-C10-C11 -70° | 3.24 |

C[Si](C)(C)/C=N/C(=O)COC(F)(F)F:

| conformer | shape | relative energy (kJ/mol) |
| --- | --- | --- |
| 1 | C1-Si2-C5-N6 -126°; C5-N6-C7-O8 63°; N6-C7-C9-O10 31°; C7-C9-O10-C11 86°; C9-O10-C11-F12 67° | 0.00 |
| 2 | C1-Si2-C5-N6 -121°; C5-N6-C7-O8 43°; N6-C7-C9-O10 179°; C7-C9-O10-C11 -94°; C9-O10-C11-F12 51° | 1.99 |
| 3 | C1-Si2-C5-N6 130°; C5-N6-C7-O8 43°; N6-C7-C9-O10 177°; C7-C9-O10-C11 -175°; C9-O10-C11-F12 62° | 3.04 |
| 4 | C1-Si2-C5-N6 8°; C5-N6-C7-O8 -37°; N6-C7-C9-O10 -175°; C7-C9-O10-C11 -176°; C9-O10-C11-F12 61° | 3.13 |
| 5 | C1-Si2-C5-N6 68°; C5-N6-C7-O8 70°; N6-C7-C9-O10 36°; C7-C9-O10-C11 -123°; C9-O10-C11-F12 58° | 4.79 |

C[Si](C)(C)/C=N/C(=O)C[Si](C)(C)C:

| conformer | shape | relative energy (kJ/mol) |
| --- | --- | --- |
| 1 | C1-Si2-C5-N6 108°; C5-N6-C7-O8 -56°; N6-C7-C9-Si10 80°; C7-C9-Si10-C11 -73° | 0.00 |
| 2 | C1-Si2-C5-N6 -139°; C5-N6-C7-O8 -54°; N6-C7-C9-Si10 86°; C7-C9-Si10-C11 58° | 0.13 |
| 3 | C1-Si2-C5-N6 21°; C5-N6-C7-O8 57°; N6-C7-C9-Si10 -74°; C7-C9-Si10-C11 -38° | 0.70 |
| 4 | C1-Si2-C5-N6 -72°; C5-N6-C7-O8 -49°; N6-C7-C9-Si10 91°; C7-C9-Si10-C11 64° | 1.77 |
| 5 | C1-Si2-C5-N6 -72°; C5-N6-C7-O8 -55°; N6-C7-C9-Si10 76°; C7-C9-Si10-C11 -79° | 1.82 |